Proton affinities (calculated, gas phase, 298.15 K, ±0.5 kcal/mol)

CC(=O)C1COC(N)C1

ion formed	atom	proton affinity (kcal/mol)
CC(=O)C1COC([NH3+])C1	N	228.6

CCOc1cccc2cc(P(C)C)ccc12

ion formed	atom	proton affinity (kcal/mol)
CCOc1cccc2cc([PH+](C)C)ccc12	P	235.0
CC[OH+]c1cccc2cc(P(C)C)ccc12	O	194.0

O=Cc1ccccc1S

ion formed	atom	proton affinity (kcal/mol)
[OH+]=Cc1ccccc1S	O	201.0